**Calculated bonds broken and formed (isolated molecules, 298.15 K, bond dissociation enthalpies in kJ/mol, machine-learned potential, ±2 kJ/mol)**

C=CC1CC(C)CCC1=O + S (hydrogen sulfide) → CC1CCC(=O)C(S)C1 + C=C (ethylene); broken C-C in C=CC1CC(C)CCC1=O 381.4, S-H in S (hydrogen sulfide) 380.5; formed C-S in CC1CCC(=O)C(S)C1 275.7, C-H in C=C (ethylene) 462.1; ΔH 761.9 - 737.8 = 24.1 kJ/mol

C=CC1CC(CC)CCC1=O + OO (hydrogen peroxide) → CO (methanol) + C=CC1CC(CO)CCC1=O; broken C-C in C=CC1CC(CC)CCC1=O 375.2, O-O in OO (hydrogen peroxide) 209.5; formed C-O in CO (methanol) 384.1, C-O in C=CC1CC(CO)CCC1=O 396.0; ΔH 584.7 - 780.1 = -195.4 kJ/mol